## Conformers, computed (gas phase, atoms numbered as in the SMILES, hydrogens last, ±0.1 kcal/mol)

### CC(C)NC(=S)NC1CCC1

conformer: shape | relative energy (kcal/mol)
- 1: C1-C2-N4-C5 -156°; C2-N4-C5-S6 6°; N4-C5-N7-C8 -7°; C5-N7-C8-C9 78° | 0.00
- 2: C1-C2-N4-C5 153°; C2-N4-C5-S6 -3°; N4-C5-N7-C8 5°; C5-N7-C8-C9 174° | 0.09
- 3: C1-C2-N4-C5 80°; C2-N4-C5-S6 7°; N4-C5-N7-C8 -172°; C5-N7-C8-C9 -178° | 0.59
- 4: C1-C2-N4-C5 -161°; C2-N4-C5-S6 -176°; N4-C5-N7-C8 -179°; C5-N7-C8-C9 83° | 0.87
- 5: C1-C2-N4-C5 -154°; C2-N4-C5-S6 4°; N4-C5-N7-C8 0°; C5-N7-C8-C9 -172° | 1.18

### CC(C)NC(=S)NCC#N

- 1: C1-C2-N4-C5 -156°; C2-N4-C5-S6 7°; N4-C5-N7-C8 -172°; C5-N7-C8-C9 -178° | 0.00
- 2: C1-C2-N4-C5 -156°; C2-N4-C5-S6 7°; N4-C5-N7-C8 -168°; C5-N7-C8-C9 82° | 0.19
- 3: C1-C2-N4-C5 167°; C2-N4-C5-S6 168°; N4-C5-N7-C8 -173°; C5-N7-C8-C9 -178° | 0.27
- 4: C1-C2-N4-C5 160°; C2-N4-C5-S6 176°; N4-C5-N7-C8 171°; C5-N7-C8-C9 -89° | 0.68
- 5: C1-C2-N4-C5 81°; C2-N4-C5-S6 5°; N4-C5-N7-C8 -26°; C5-N7-C8-C9 79° | 0.82

### CC(C)NC(=S)NCO

- 1: C1-C2-N4-C5 82°; C2-N4-C5-S6 2°; N4-C5-N7-C8 175°; C5-N7-C8-O9 -68°; N7-C8-O9-H21 70° | 0.00
- 2: C1-C2-N4-C5 165°; C2-N4-C5-S6 173°; N4-C5-N7-C8 -173°; C5-N7-C8-O9 68°; N7-C8-O9-H21 -69° | 0.07
- 3: C1-C2-N4-C5 83°; C2-N4-C5-S6 2°; N4-C5-N7-C8 -23°; C5-N7-C8-O9 75°; N7-C8-O9-H21 56°; hydrogen bond N4-H···O9 2.13 Å | 0.72
- 4: C1-C2-N4-C5 152°; C2-N4-C5-S6 0°; N4-C5-N7-C8 -24°; C5-N7-C8-O9 75°; N7-C8-O9-H21 56°; hydrogen bond N4-H···O9 2.11 Å | 0.95
- 5: C1-C2-N4-C5 155°; C2-N4-C5-S6 -3°; N4-C5-N7-C8 20°; C5-N7-C8-O9 -76°; N7-C8-O9-H21 175°; hydrogen bond N4-H···O9 2.13 Å | 3.31

### CC(C)NC(=S)NCc1ccccc1

- 1: C1-C2-N4-C5 -157°; C2-N4-C5-S6 7°; N4-C5-N7-C8 -14°; C5-N7-C8-C9 74°; N7-C8-C9-C10 33° | 0.00
- 2: C1-C2-N4-C5 156°; C2-N4-C5-S6 -7°; N4-C5-N7-C8 9°; C5-N7-C8-C9 -73°; N7-C8-C9-C10 -25° | 0.03
- 3: C1-C2-N4-C5 86°; C2-N4-C5-S6 -3°; N4-C5-N7-C8 8°; C5-N7-C8-C9 -71°; N7-C8-C9-C10 -29° | 0.28

### CC(C)NC(=S)N[SiH3]

- 1: C1-C2-N4-C5 83°; C2-N4-C5-S6 4°; N4-C5-N7-Si8 -179° | 0.00
- 2: C1-C2-N4-C5 162°; C2-N4-C5-S6 173°; N4-C5-N7-Si8 -179° | 0.59
- 3: C1-C2-N4-C5 81°; C2-N4-C5-S6 3°; N4-C5-N7-Si8 -21° | 2.85
- 4: C1-C2-N4-C5 83°; C2-N4-C5-S6 0°; N4-C5-N7-Si8 19° | 3.07
- 5: C1-C2-N4-C5 65°; C2-N4-C5-S6 179°; N4-C5-N7-Si8 -180° | 3.62